## Calculated tautomers (isolated molecules, 298.15 K, from a machine-learned potential, ±0.4 kcal/mol)

tautomer A: tautomer B; ΔH (A to B) (kcal/mol); ΔG (A to B) (kcal/mol)
O=C(Cc1ccccc1)C(O)OCS: O=C(OCS)C(O)Cc1ccccc1; -12.9; -12.7
OC(=Cc1ccccc1)C(O)OCS: O=C(OCS)C(O)Cc1ccccc1; -19.6; -20.0
OC(Cc1ccccc1)=C(O)OCS: O=C(OCS)C(O)Cc1ccccc1; -25.3; -25.2
OC(Cl)=C(O)OCS: O=C(OCS)C(O)Cl; -28.8; -28.5
O=C(Cl)C(O)OCS: O=C(OCS)C(O)Cl; -9.6; -9.3
O=C(F)C(O)OCS: O=C(OCS)C(O)F; -6.7; -6.4
OC(F)=C(O)OCS: O=C(OCS)C(O)F; -31.8; -31.4
OC(=S)C(O)OCS: O=C(OCS)C(O)S; -14.7; -15.1
O=C(S)C(O)OCS: O=C(OCS)C(O)S; -7.0; -7.1
OC(S)=C(O)OCS: O=C(OCS)C(O)S; -27.1; -26.7